Calculated deprotonation enthalpy by substituent (isolated molecules, 298.15 K, from a machine-learned potential, ±0.5 kcal/mol):

| substituent | molecule | product | deprotonation enthalpy (kcal/mol) |
| --- | --- | --- | --- |
| acetyl | CC(=O)c1nc2ccc(C)cc2[nH]1 | CC(=O)c1nc2ccc(C)cc2[n-]1 | 338.5 |
| carbamoyl | Cc1ccc2nc(C(N)=O)[nH]c2c1 | Cc1ccc2nc(C(N)=O)[n-]c2c1 | 338.9 |
| vinyl | C=Cc1nc2ccc(C)cc2[nH]1 | C=Cc1nc2ccc(C)cc2[n-]1 | 339.3 |
| acetamido | CC(=O)Nc1nc2ccc(C)cc2[nH]1 | CC(=O)Nc1nc2ccc(C)cc2[n-]1 | 336.1 |
| methyl | Cc1ccc2nc(C)[nH]c2c1 | Cc1ccc2nc(C)[n-]c2c1 | 343.0 |
| amino | Cc1ccc2nc(N)[nH]c2c1 | Cc1ccc2nc(N)[n-]c2c1 | 340.9 |
| fluoro | Cc1ccc2nc(F)[nH]c2c1 | Cc1ccc2nc(F)[n-]c2c1 | 332.4 |
| hydroxy | Cc1ccc2nc(O)[nH]c2c1 | Cc1ccc2nc(O)[n-]c2c1 | 339.4 |

| substituent | molecule | product | deprotonation enthalpy (kcal/mol) |
| --- | --- | --- | --- |
| acetyl | CC(=O)CC#CCCN | CC(=O)[CH-]C#CCCN | 348.7 |
| carbamoyl | NCCC#CCC(N)=O | NCCC#C[CH-]C(N)=O | 357.5 |
| nitro | NCCC#CC[N+](=O)[O-] | NCCC#C[CH-][N+](=O)[O-] | 339.0 |
| cyano | N#CCC#CCCN | N#C[CH-]C#CCCN | 350.2 |
| carboxy | NCCC#CCC(=O)O | NCCC#C[CH-]C(=O)O | 350.6 |
| methylsulfonyl | CS(=O)(=O)CC#CCCN | CS(=O)(=O)[CH-]C#CCCN | 351.1 |
| methoxycarbonyl | COC(=O)CC#CCCN | COC(=O)[CH-]C#CCCN | 352.7 |
| formyl | NCCC#CCC=O | NCCC#C[CH-]C=O | 346.0 |